Calculated positions (Å) and forces (eV/Å, ±0.009), one bond to hydrogen stretched or pressed. Atoms in the order of the SMILES, hydrogens last

molecule	bond	relaxed length (Å)	length (Å)	force on H, away from its neighbour (eV/Å)	energy above the relaxed shape (eV)
C[S@@](=O)[C@H]1COC(=O)[C@H]1[Si](C)(C)C	C12–H26	1.09	0.96	6.39	0.37
N#CBCC1CC1	C4–H9	1.10	1.43	-4.20	0.94
NC[C@@H](O)/C=C/C(=O)c1cccs1	O4–H19	0.97	0.85	8.63	0.43

C[S@@](=O)[C@H]1COC(=O)[C@H]1[Si](C)(C)C:

atom x y z Fx Fy Fz
C1 -2.43 0.13 -1.18 0.01 -0.01 0.00
S2 -1.87 -1.32 -0.26 0.01 0.02 -0.01
O3 -2.59 -2.47 -0.85 -0.01 -0.02 -0.01
C4 -0.16 -1.46 -0.89 -0.01 -0.03 0.00
C5 -0.11 -1.45 -2.41 0.00 0.00 0.01
O6 0.15 -0.08 -2.76 0.00 0.02 0.00
C7 0.68 0.60 -1.71 0.00 0.01 0.00
O8 0.98 1.75 -1.79 0.00 -0.02 0.02
C9 0.78 -0.32 -0.51 0.01 0.02 -0.01
Si10 0.77 0.53 1.20 0.00 -0.07 0.07
C11 -0.65 1.71 1.43 0.01 0.01 -0.02
C12 2.38 1.46 1.30 -0.17 -4.29 4.34
C13 0.72 -0.83 2.47 0.00 0.01 0.00
H14 -2.39 -0.08 -2.24 0.00 0.00 0.01
H15 -1.84 1.00 -0.92 0.01 0.01 0.00
H16 -3.46 0.27 -0.86 -0.01 0.00 0.00
H17 0.14 -2.43 -0.48 0.00 0.01 0.00
H18 -1.04 -1.76 -2.87 0.00 0.00 0.00
H19 0.70 -2.07 -2.78 0.01 -0.01 -0.01
H20 1.80 -0.72 -0.56 -0.01 -0.01 0.00
H21 -0.51 2.25 2.37 0.00 0.00 0.00
H22 -0.69 2.45 0.63 0.00 -0.01 0.02
H23 -1.61 1.20 1.49 0.00 0.00 0.00
H24 3.24 0.80 1.16 -0.05 -0.05 0.09
H25 2.48 1.95 2.27 -0.01 -0.09 0.03
H26 2.41 2.14 0.62 0.23 4.51 -4.52
H27 1.53 -1.55 2.32 0.00 0.01 0.00
H28 0.83 -0.42 3.47 0.00 0.00 -0.01
H29 -0.22 -1.38 2.43 -0.01 -0.01 0.00

N#CBCC1CC1:

atom x y z Fx Fy Fz
N1 -2.54 1.48 1.66 0.00 -0.03 -0.01
C2 -2.24 0.49 1.14 0.04 0.03 0.00
B3 -1.82 -0.82 0.45 -0.03 -0.03 -0.39
C4 -0.35 -1.06 0.01 -0.08 -0.63 -3.11
C5 0.65 0.04 0.29 -0.01 -0.08 -0.43
C6 1.89 0.15 -0.54 0.04 0.01 0.00
C7 0.78 1.16 -0.69 0.02 0.06 -0.01
H8 -2.66 -1.63 0.27 0.00 -0.03 0.05
H9 -0.39 -1.35 -1.39 0.05 0.84 4.12
H10 -0.03 -2.02 0.45 0.04 -0.05 -0.32
H11 0.74 0.32 1.33 -0.06 -0.06 0.03
H12 2.80 0.47 -0.06 -0.01 0.01 0.01
H13 2.03 -0.57 -1.33 -0.02 0.00 0.02
H14 0.18 1.11 -1.59 0.00 -0.02 0.04
H15 0.95 2.16 -0.31 0.00 -0.02 0.00

NC[C@@H](O)/C=C/C(=O)c1cccs1:

atom x y z Fx Fy Fz
N1 -2.08 -1.51 3.66 -0.01 -0.02 0.01
C2 -1.91 -1.58 2.21 0.04 0.03 0.02
C3 -1.60 -0.18 1.70 -0.03 0.01 -0.20
O4 -0.50 0.35 2.40 0.87 2.58 -8.01
C5 -1.32 -0.19 0.23 -0.03 0.01 0.01
C6 -0.18 0.21 -0.32 0.02 0.00 0.00
C7 0.00 0.15 -1.79 0.00 0.01 0.02
O8 -0.86 -0.29 -2.53 -0.02 -0.01 -0.02
C9 1.26 0.66 -2.34 0.01 0.01 0.01
C10 2.35 1.21 -1.70 0.00 0.00 -0.03
C11 3.37 1.59 -2.60 0.01 0.01 0.01
C12 3.04 1.32 -3.90 0.00 0.00 -0.01
S13 1.49 0.62 -4.04 0.00 0.00 0.01
H14 -1.98 -2.42 4.09 -0.01 0.00 0.00
H15 -3.00 -1.16 3.90 0.01 -0.01 -0.01
H16 -2.78 -1.98 1.68 0.00 0.01 -0.02
H17 -1.05 -2.22 2.00 -0.01 0.00 0.00
H18 -2.49 0.45 1.87 0.02 0.00 0.01
H19 -0.60 0.08 3.20 -0.86 -2.61 8.18
H20 -2.12 -0.55 -0.41 0.01 0.00 0.00
H21 0.62 0.58 0.30 -0.02 -0.01 0.00
H22 2.41 1.34 -0.63 0.00 0.00 0.01
H23 4.31 2.04 -2.30 0.00 0.00 0.00
H24 3.63 1.51 -4.78 0.00 0.00 0.00